Vibrations of O=C(C#Cn1cnnc1[N+](=O)[O-])S(=O)(=O)N[C@@H]1C[C@@H](O)C1, C9H9N5O6S, computed (isolated molecules, harmonic)

Harmonic vibrations (cm^-1): 7, 12, 16, 24, 34, 60, 74, 84, 86, 161, 174, 185, 199, 224, 234, 273, 286, 305, 345, 365, 402, 414, 419, 435, 439, 450, 503, 525, 582, 599, 612, 621, 658, 682, 728, 758, 774, 808, 844, 866, 870, 927, 935, 946, 950, 998, 1015, 1033, 1069, 1081, 1146, 1171, 1187, 1198, 1206, 1228, 1251, 1256, 1279, 1285, 1309, 1331, 1345, 1390, 1404, 1415, 1458, 1461, 1474, 1493, 1528, 1547, 1621, 1753, 2313, 3062, 3067, 3079, 3129, 3141, 3153, 3277, 3576, 3838
Zero-point energy: 535.1 kJ/mol
Entropy at 298.15 K (vibrations below 60 cm^-1 counted as 60): 620.4 J/(mol K)
Rotational constants (GHz): 0.650, 0.111, 0.103